Calculated bond dissociation enthalpies (gas phase, 298.15 K, ±0.02 eV):

CP(C)C1OC1c1ccc(N)cc1:

| bond | radicals formed | bond dissociation enthalpy (eV) |
| --- | --- | --- |
| C-P | [CH3] + C[P]C1OC1c1ccc(N)cc1 | 3.219 |
| C-P | C[P]C + Nc1ccc(C2[CH]O2)cc1 | 3.349 |
| C-C | CP(C)C1[CH]O1 + Nc1cc[c]cc1 | 4.797 |
| C-N | CP(C)C1OC1c1cc[c]cc1 + [NH2] | 4.526 |
| C-H | [CH2]P(C)C1OC1c1ccc(N)cc1 + [H] | 4.272 |
| C-H | CP(C)[C]1OC1c1ccc(N)cc1 + [H] | 4.226 |
| C-H | CP(C)C1O[C]1c1ccc(N)cc1 + [H] | 4.163 |
| C-H | CP(C)C1OC1c1[c]cc(N)cc1 + [H] | 4.890 |
| C-H | CP(C)C1OC1c1c[c]c(N)cc1 + [H] | 4.916 |
| N-H | CP(C)C1OC1c1ccc([NH])cc1 + [H] | 3.920 |

O=CC=CC(O)Br:

| bond | radicals formed | bond dissociation enthalpy (eV) |
| --- | --- | --- |
| C-C | [CH]=O + [CH]=CC(O)Br | 4.226 |
| C-C | [CH]=CC=O + O[CH]Br | 4.295 |
| C-O | O=CC=C[CH]Br + [OH] | 3.452 |
| C-Br | O=CC=C[CH]O + [Br] | 1.757 |
| C-H | O=[C]C=CC(O)Br + [H] | 3.932 |
| C-H | O=C[C]=CC(O)Br + [H] | 4.764 |
| C-H | O=CC=[C]C(O)Br + [H] | 4.710 |
| C-H | O=CC=C[C](O)Br + [H] | 3.456 |
| O-H | [O]C(Br)C=CC=O + [H] | 4.675 |